Calculated reaction thermochemistry (gas phase, 298.15 K, from a machine-learned potential, ±0.02 eV)

reaction	ΔH (eV)	ΔG (eV)
C=CCC(O)(O)C(=O)S = C=CC=C(O)C(=O)S + water, O	0.273	-0.220
O=C(S)C(O)=CCCBr = C=CC=C(O)C(=O)S + hydrogen bromide, Br	0.517	0.050